Vibrations, calculated (gas phase, harmonic):

**CS[C@H](CO)CC(F)(F)F, C5H9F3OS**

Vibrational wavenumbers, cm⁻¹: 24, 52, 83, 132, 153, 193, 222, 228, 272, 329, 366, 436, 455, 507, 544, 577, 643, 711, 750, 850, 875, 966, 977, 999, 1052, 1091, 1120, 1163, 1188, 1222, 1276, 1294, 1307, 1348, 1363, 1376, 1406, 1450, 1477, 1486, 1492, 1526, 2996, 3052, 3072, 3078, 3120, 3132, 3143, 3149, 3744
Zero-point energy: 90.7 kcal/mol
Entropy at 298.15 K (vibrations below 60 cm^-1 counted as 60): 442.2 J/(mol K)
Rotational constants (GHz): 1.733, 0.651, 0.565

**CS[C@H](CO)CNC(C)=O, C6H13NO2S**

Vibrational wavenumbers, cm⁻¹: 54, 55, 70, 88, 143, 160, 178, 196, 219, 255, 311, 356, 427, 430, 492, 595, 622, 663, 673, 733, 751, 845, 901, 969, 977, 1001, 1013, 1060, 1063, 1100, 1113, 1153, 1209, 1242, 1283, 1317, 1346, 1358, 1386, 1410, 1414, 1468, 1476, 1480, 1491, 1491, 1495, 1510, 1568, 1723, 3005, 3045, 3055, 3060, 3070, 3104, 3126, 3131, 3146, 3148, 3150, 3646, 3658
Zero-point energy: 122.5 kcal/mol
Entropy at 298.15 K (vibrations below 60 cm^-1 counted as 60): 461.5 J/(mol K)
Rotational constants (GHz): 1.657, 0.728, 0.591

**CS[C@H](CO)COc1ccccc1, C10H14O2S**

Vibrational wavenumbers, cm⁻¹: 29, 35, 50, 73, 118, 140, 186, 211, 228, 242, 257, 288, 417, 426, 439, 474, 514, 527, 591, 622, 697, 702, 745, 765, 830, 842, 897, 924, 968, 975, 978, 997, 1004, 1015, 1045, 1080, 1098, 1106, 1130, 1144, 1171, 1195, 1209, 1252, 1277, 1286, 1330, 1332, 1359, 1362, 1375, 1417, 1438, 1479, 1492, 1492, 1518, 1528, 1536, 1637, 1653, 2996, 3013, 3054, 3062, 3076, 3118, 3145, 3148, 3184, 3192, 3204, 3212, 3220, 3759
Zero-point energy: 140.9 kcal/mol
Entropy at 298.15 K (vibrations below 60 cm^-1 counted as 60): 489.9 J/(mol K)
Rotational constants (GHz): 1.602, 0.299, 0.266